# Calculated conformers of C#COCc1ccccc1C(C)=O (isolated molecules, atoms numbered as in the SMILES, hydrogens last, ±0.1 kcal/mol)

conformer,shape,relative energy (kcal/mol)
1,C2-O3-C4-C5 80°; O3-C4-C5-C6 7°; C9-C10-C11-C12 -11°,0.00
2,C2-O3-C4-C5 179°; O3-C4-C5-C6 1°; C9-C10-C11-C12 -2°,0.12
3,C2-O3-C4-C5 -66°; O3-C4-C5-C6 113°; C9-C10-C11-C12 -31°,1.50